Computed enthalpies of homolysis (isolated molecules, 298.15 K, some bonds left out, from a machine-learned potential, ±3 kJ/mol):

COC(=O)c1cccc2ccc(C)cc12

| bond | radicals formed | enthalpy of homolysis (kJ/mol) |
| --- | --- | --- |
| C-O | [CH3] + Cc1ccc2cccc(C([O])=O)c2c1 | 360 |
| C-O | C[O] + Cc1ccc2cccc([C]=O)c2c1 | 410 |
| C-C | CO[C]=O + Cc1ccc2ccc[c]c2c1 | 441 |
| C-C | COC(=O)c1cccc2cc[c]cc12 + [CH3] | 433 |
| C-H | [CH2]OC(=O)c1cccc2ccc(C)cc12 + [H] | 414 |
| C-H | COC(=O)c1[c]ccc2ccc(C)cc12 + [H] | 472 |
| C-H | COC(=O)c1c[c]cc2ccc(C)cc12 + [H] | 474 |
| C-H | COC(=O)c1cc[c]c2ccc(C)cc12 + [H] | 472 |
| C-H | COC(=O)c1cccc2[c]cc(C)cc12 + [H] | 473 |
| C-H | COC(=O)c1cccc2c[c]c(C)cc12 + [H] | 471 |
| C-H | [CH2]c1ccc2cccc(C(=O)OC)c2c1 + [H] | 371 |
| C-H | COC(=O)c1cccc2ccc(C)[c]c12 + [H] | 469 |

COC(=O)c1cccc2ccc(C3CC3)cc12

| bond | radicals formed | enthalpy of homolysis (kJ/mol) |
| --- | --- | --- |
| C-O | [CH3] + [O]C(=O)c1cccc2ccc(C3CC3)cc12 | 359 |
| C-O | C[O] + O=[C]c1cccc2ccc(C3CC3)cc12 | 410 |
| C-C | CO[C]=O + [c]1cccc2ccc(C3CC3)cc12 | 442 |
| C-C | COC(=O)c1cccc2cc[c]cc12 + [CH]1CC1 | 473 |
| C-H | COC(=O)c1[c]ccc2ccc(C3CC3)cc12 + [H] | 472 |
| C-H | COC(=O)c1c[c]cc2ccc(C3CC3)cc12 + [H] | 474 |
| C-H | COC(=O)c1cc[c]c2ccc(C3CC3)cc12 + [H] | 472 |
| C-H | COC(=O)c1cccc2[c]cc(C3CC3)cc12 + [H] | 473 |
| C-H | COC(=O)c1cccc2c[c]c(C3CC3)cc12 + [H] | 469 |
| C-H | COC(=O)c1cccc2ccc([C]3CC3)cc12 + [H] | 405 |
| C-H | COC(=O)c1cccc2ccc(C3[CH]C3)cc12 + [H] | 453 |
| C-H | COC(=O)c1cccc2ccc(C3CC3)[c]c12 + [H] | 466 |

COC(=O)c1cccc2ccc(C=O)cc12

| bond | radicals formed | enthalpy of homolysis (kJ/mol) |
| --- | --- | --- |
| C-O | [CH3] + [O]C(=O)c1cccc2ccc(C=O)cc12 | 365 |
| C-O | C[O] + O=[C]c1cccc2ccc(C=O)cc12 | 414 |
| C-C | CO[C]=O + O=Cc1ccc2ccc[c]c2c1 | 442 |
| C-C | COC(=O)c1cccc2cc[c]cc12 + [CH]=O | 417 |
| C-H | [CH2]OC(=O)c1cccc2ccc(C=O)cc12 + [H] | 415 |
| C-H | COC(=O)c1[c]ccc2ccc(C=O)cc12 + [H] | 473 |
| C-H | COC(=O)c1c[c]cc2ccc(C=O)cc12 + [H] | 474 |
| C-H | COC(=O)c1cc[c]c2ccc(C=O)cc12 + [H] | 474 |
| C-H | COC(=O)c1cccc2[c]cc(C=O)cc12 + [H] | 473 |
| C-H | COC(=O)c1cccc2c[c]c(C=O)cc12 + [H] | 482 |
| C-H | COC(=O)c1cccc2ccc([C]=O)cc12 + [H] | 383 |
| C-H | COC(=O)c1cccc2ccc(C=O)[c]c12 + [H] | 472 |